Computed tautomeric equilibria (isolated molecules, 298.15 K, ±2 kJ/mol):

{"tautomer_a": "C#CNC(=S)NN", "tautomer_b": "C#CN=C(S)NN", "delta_h_a_to_b_kj_per_mol": 23, "delta_g_a_to_b_kj_per_mol": 25}
{"tautomer_a": "C#CNC(=S)NN", "tautomer_b": "C#CNC(S)=NN", "delta_h_a_to_b_kj_per_mol": 44, "delta_g_a_to_b_kj_per_mol": 43}
{"tautomer_a": "NC(Cl)C(=O)OCC(F)(F)F", "tautomer_b": "NC(Cl)=C(O)OCC(F)(F)F", "delta_h_a_to_b_kj_per_mol": 112, "delta_g_a_to_b_kj_per_mol": 112}
{"tautomer_a": "NC(Cl)C(=O)OCC(F)(F)F", "tautomer_b": "N=C(Cl)C(O)OCC(F)(F)F", "delta_h_a_to_b_kj_per_mol": 74, "delta_g_a_to_b_kj_per_mol": 76}
{"tautomer_a": "COC1CCN(C(F)(F)F)C(=O)C1", "tautomer_b": "COC1C=C(O)N(C(F)(F)F)CC1", "delta_h_a_to_b_kj_per_mol": 79, "delta_g_a_to_b_kj_per_mol": 79}
{"tautomer_a": "C=C(C)CC=S", "tautomer_b": "C=C(C)C=CS", "delta_h_a_to_b_kj_per_mol": -22, "delta_g_a_to_b_kj_per_mol": -20}
{"tautomer_a": "CCC1CC(C(C)=O)OC1=O", "tautomer_b": "C=C(O)C1CC(CC)C(=O)O1", "delta_h_a_to_b_kj_per_mol": 46, "delta_g_a_to_b_kj_per_mol": 48}
{"tautomer_a": "CCC1CC(C(C)=O)OC1=O", "tautomer_b": "CCC1=C(O)OC(C(C)=O)C1", "delta_h_a_to_b_kj_per_mol": 100, "delta_g_a_to_b_kj_per_mol": 97}
{"tautomer_a": "CCC1CC(C(C)=O)OC1=O", "tautomer_b": "CCC1=C(O)OC(=C(C)O)C1", "delta_h_a_to_b_kj_per_mol": 134, "delta_g_a_to_b_kj_per_mol": 130}
{"tautomer_a": "CCC1CC(C(C)=O)OC1=O", "tautomer_b": "C=C(O)C1CC(CC)=C(O)O1", "delta_h_a_to_b_kj_per_mol": 145, "delta_g_a_to_b_kj_per_mol": 145}
{"tautomer_a": "COC(O)C(=O)Cc1cccs1", "tautomer_b": "COC(O)C(O)=Cc1cccs1", "delta_h_a_to_b_kj_per_mol": 29, "delta_g_a_to_b_kj_per_mol": 30}
{"tautomer_a": "COC(O)C(=O)Cc1cccs1", "tautomer_b": "COC(O)=C(O)Cc1cccs1", "delta_h_a_to_b_kj_per_mol": 48, "delta_g_a_to_b_kj_per_mol": 47}
{"tautomer_a": "COC(O)C(=O)Cc1cccs1", "tautomer_b": "COC(=O)C(O)Cc1cccs1", "delta_h_a_to_b_kj_per_mol": -64, "delta_g_a_to_b_kj_per_mol": -63}